# Isomers (computed, gas phase, 298.15 K)

## C19H29N (±1.3 kJ/mol)

isomer: relative enthalpy (kJ/mol)
- CC(C)(C)[C@@H]1CCCCC[C@@H](/C=N/c2ccccc2)C1: 0
- CC(C)(C)[C@@H]1CCCCC[C@H](/C=N/c2ccccc2)C1: 1
- CC(C)(C)[C@@H]1CCCCC[C@H](/C=N\c2ccccc2)C1: 5
- CC(C)(C)[C@@H]1CCCCC[C@@H](/C=N\c2ccccc2)C1: 9

## C8H12BrNO2 (±2 kJ/mol)

- COC(=O)[C@@H]1C[C@@H]2[C@@H](Br)N[C@@H]2C1: 0
- CCc1c[nH]c(Br)c1[C@@H](O)OC: 28
- CCc1occ(O[C@@H](C)Br)c1N: 54

## C11H16O3 (±3 kJ/mol)

- CC(=O)C[C@@H]1CCC=C[C@H]1CC(=O)O: 0
- CC(=O)O[C@@H]1C[C@H](C2CC2)CCC1=O: 65
- C=C/C=C(/C(=O)OC)C(=O)C(C)(C)C: 113
- C=C[C@@H](C[C@H](C=C)C(=O)OC)C(C)=O: 134
- C=C[C@@H](O/C=C\CC(=O)O)C1CCC1: 203
- C=C[C@@H](OC/C=C/C(=O)OC)C1CC1: 261

## C15H22Cl2N4O2S (±1.4 kJ/mol)

- CN(C)[C@@H]1C[C@H](C[C@@H](Cl)[C@@H](C(=O)O)c2ncnc(Cl)n2)CCCS1: 0
- CN(C)[C@@H]1C[C@@H](C[C@@H](Cl)[C@H](C(=O)O)c2ncnc(Cl)n2)CCCS1: 2
- CN(C)[C@@H]1C[C@@H](C[C@H](Cl)[C@H](C(=O)O)c2ncnc(Cl)n2)CCCS1: 8
- CN(C)[C@@H]1C[C@@H](C[C@H](Cl)[C@@H](C(=O)O)c2ncnc(Cl)n2)CCCS1: 13

## C6H8N2O (±0.8 kJ/mol)

- CC(=O)N[C@@H]1C[C@@H]1C#N: 0
- CC(=O)N[C@@H]1C[C@H]1C#N: 4

## C6H5BrO3 (±1.9 kJ/mol)

- C=C/C=C(\C(=O)O)C(=O)Br: 0
- C#CCC(=O)OC(=O)CBr: 110